## Enthalpies of homolysis (computed, isolated molecules, 298.15 K, some bonds left out, ±3 kJ/mol)

### CC(=O)OC1CN(C(C)(C)C)CCO1

{"bond": "C-H", "radicals_formed": "[CH2]C(C)(C)N1CCOC(OC(C)=O)C1 + [H]", "enthalpy_of_homolysis_kj_per_mol": 425.0}
{"bond": "C-H", "radicals_formed": "CC(=O)O[C]1CN(C(C)(C)C)CCO1 + [H]", "enthalpy_of_homolysis_kj_per_mol": 414.9}
{"bond": "C-H", "radicals_formed": "[CH2]C(=O)OC1CN(C(C)(C)C)CCO1 + [H]", "enthalpy_of_homolysis_kj_per_mol": 412.5}
{"bond": "C-H", "radicals_formed": "CC(=O)OC1CN(C(C)(C)C)C[CH]O1 + [H]", "enthalpy_of_homolysis_kj_per_mol": 411.5}
{"bond": "C-O", "radicals_formed": "C[C]=O + CC(C)(C)N1CCOC([O])C1", "enthalpy_of_homolysis_kj_per_mol": 409.4}
{"bond": "C-C", "radicals_formed": "[CH3] + CC(C)(C)N1CCOC(O[C]=O)C1", "enthalpy_of_homolysis_kj_per_mol": 392.4}
{"bond": "C-H", "radicals_formed": "CC(=O)OC1CN(C(C)(C)C)[CH]CO1 + [H]", "enthalpy_of_homolysis_kj_per_mol": 386.2}
{"bond": "C-O", "radicals_formed": "CC([O])=O + CC(C)(C)N1C[CH]OCC1", "enthalpy_of_homolysis_kj_per_mol": 383.1}
{"bond": "C-C", "radicals_formed": "C[C](C)N1CCOC(OC(C)=O)C1 + [CH3]", "enthalpy_of_homolysis_kj_per_mol": 340.7}
{"bond": "C-N", "radicals_formed": "CC(=O)OC1C[N]CCO1 + C[C](C)C", "enthalpy_of_homolysis_kj_per_mol": 322.2}

### O=CC=CC(O)c1ccc(C(F)(F)F)cc1

{"bond": "C-F", "radicals_formed": "O=CC=CC(O)c1ccc([C](F)F)cc1 + [F]", "enthalpy_of_homolysis_kj_per_mol": 496.5}
{"bond": "C-H", "radicals_formed": "O=CC=CC(O)c1c[c]c(C(F)(F)F)cc1 + [H]", "enthalpy_of_homolysis_kj_per_mol": 477.9}
{"bond": "C-H", "radicals_formed": "O=CC=CC(O)c1[c]cc(C(F)(F)F)cc1 + [H]", "enthalpy_of_homolysis_kj_per_mol": 474.3}
{"bond": "C-H", "radicals_formed": "O=C[C]=CC(O)c1ccc(C(F)(F)F)cc1 + [H]", "enthalpy_of_homolysis_kj_per_mol": 463.9}
{"bond": "C-C", "radicals_formed": "O=CC=CC(O)c1cc[c]cc1 + F[C](F)F", "enthalpy_of_homolysis_kj_per_mol": 460.9}
{"bond": "C-H", "radicals_formed": "O=CC=[C]C(O)c1ccc(C(F)(F)F)cc1 + [H]", "enthalpy_of_homolysis_kj_per_mol": 456.2}
{"bond": "O-H", "radicals_formed": "[O]C(C=CC=O)c1ccc(C(F)(F)F)cc1 + [H]", "enthalpy_of_homolysis_kj_per_mol": 451.8}
{"bond": "C-C", "radicals_formed": "[CH]=O + [CH]=CC(O)c1ccc(C(F)(F)F)cc1", "enthalpy_of_homolysis_kj_per_mol": 406.0}
{"bond": "C-H", "radicals_formed": "O=[C]C=CC(O)c1ccc(C(F)(F)F)cc1 + [H]", "enthalpy_of_homolysis_kj_per_mol": 378.5}
{"bond": "C-C", "radicals_formed": "[CH]=CC=O + O[CH]c1ccc(C(F)(F)F)cc1", "enthalpy_of_homolysis_kj_per_mol": 358.6}
{"bond": "C-O", "radicals_formed": "O=CC=C[CH]c1ccc(C(F)(F)F)cc1 + [OH]", "enthalpy_of_homolysis_kj_per_mol": 304.6}
{"bond": "C-C", "radicals_formed": "O=CC=C[CH]O + FC(F)(F)c1cc[c]cc1", "enthalpy_of_homolysis_kj_per_mol": 299.1}
{"bond": "C-H", "radicals_formed": "O=CC=C[C](O)c1ccc(C(F)(F)F)cc1 + [H]", "enthalpy_of_homolysis_kj_per_mol": 264.9}